A molecule relaxed and distorted: computed positions (Å); atoms in the order of the SMILES, hydrogens last

**NCC(CN)c1ccc([N+](=O)[O-])cc1**

6.133 eV higher:
{"atoms": ["N", "C", "C", "C", "N", "C", "C", "C", "C", "N", "O", "O", "C", "C", "H", "H", "H", "H", "H", "H", "H", "H", "H", "H", "H", "H", "H"],
 "positions": [[2.473, -1.15, 0.118], [2.214, -0.134, -0.796], [1.058, 0.875, -0.366], [1.387, 1.3, 1.202], [2.858, 1.722, 1.286], [-0.269, 0.229, -0.082], [-0.62, -0.966, 0.534], [-1.892, -1.485, 0.328], [-2.858, -0.772, -0.39], [-4.201, -1.286, -0.233], [-5.046, -0.822, -1.196], [-4.552, -2.454, 0.213], [-2.582, 0.261, -1.053], [-1.378, 0.86, -0.964], [3.158, -0.76, 0.911], [3.051, -1.984, -0.2], [1.731, -0.547, -1.752], [2.978, 0.23, -1.127], [1.008, 1.602, -0.913], [1.278, 0.48, 1.839], [0.605, 2.154, 1.425], [2.803, 2.566, 0.657], [3.021, 1.994, 2.229], [0.148, -1.568, 1.007], [-2.027, -2.313, 0.884], [-3.465, 0.862, -1.763], [-1.049, 1.729, -1.592]]}

Relaxed:
{"atoms": ["N", "C", "C", "C", "N", "C", "C", "C", "C", "N", "O", "O", "C", "C", "H", "H", "H", "H", "H", "H", "H", "H", "H", "H", "H", "H", "H"],
 "positions": [[2.519, -1.194, 0.195], [2.147, -0.19, -0.801], [1.079, 0.775, -0.26], [1.418, 1.258, 1.151], [2.795, 1.746, 1.213], [-0.312, 0.193, -0.288], [-0.624, -0.967, 0.429], [-1.907, -1.496, 0.4], [-2.876, -0.852, -0.355], [-4.235, -1.406, -0.388], [-5.064, -0.832, -1.08], [-4.457, -2.406, 0.277], [-2.604, 0.297, -1.079], [-1.315, 0.811, -1.037], [3.167, -0.768, 0.847], [3.011, -1.955, -0.251], [1.739, -0.702, -1.673], [3.002, 0.402, -1.136], [1.078, 1.646, -0.923], [1.33, 0.417, 1.838], [0.671, 2.001, 1.453], [2.903, 2.568, 0.631], [3.02, 2.034, 2.157], [0.153, -1.463, 0.991], [-2.164, -2.389, 0.945], [-3.387, 0.765, -1.655], [-1.086, 1.708, -1.596]]}